Distorted molecules, calculated positions (Å), displacements from the relaxed shape (Å), forces (eV/Å, ±0.009) and work on the way back, half of force times distance (eV). Atoms in the order of the SMILES, hydrogens last

# CC(=O)NC=C=COC(F)(F)F

18
positions, displacements, forces, work
C 1.013 -2.816 -0.975 0.000 0.000 0.000 0.003 0.003 0.004 0.000
C -0.382 -2.277 -1.156 0.000 0.000 0.000 0.021 -0.107 -0.089 0.000
O -1.192 -2.779 -1.905 0.000 0.000 0.000 0.028 0.048 0.057 0.000
N -0.726 -1.161 -0.422 0.000 0.000 0.000 0.055 0.138 0.152 0.000
C 0.081 -0.468 0.469 0.000 0.000 0.000 -0.095 -0.118 -0.158 0.000
C -0.306 0.586 1.150 0.000 0.000 0.000 -0.092 0.131 0.248 0.000
C -0.662 1.635 1.833 0.000 0.000 0.000 0.602 0.770 -1.470 0.000
O -0.495 2.998 1.284 0.061 0.031 -0.146 -4.490 -3.443 10.907 0.987
C -0.046 3.227 0.207 0.000 0.000 0.000 2.786 1.341 -6.673 0.000
F -0.756 2.668 -0.771 0.000 0.000 0.000 -0.193 -0.296 -1.299 0.000
F -0.070 4.536 0.043 0.000 0.000 0.000 0.283 1.051 -0.823 0.000
F 1.211 2.810 0.078 0.000 0.000 0.000 1.099 -0.192 -0.737 0.000
H 1.120 -3.677 -1.624 0.000 0.000 0.000 -0.005 0.012 0.004 0.000
H 1.760 -2.067 -1.237 0.000 0.000 0.000 -0.003 -0.001 -0.011 0.000
H 1.183 -3.118 0.057 0.000 0.000 0.000 0.001 -0.004 0.010 0.000
H -1.664 -0.829 -0.578 0.000 0.000 0.000 -0.033 0.015 -0.019 0.000
H 1.087 -0.846 0.579 0.000 0.000 0.000 0.015 0.030 0.023 0.000
H -1.096 1.607 2.820 0.000 0.000 0.000 0.018 0.623 -0.126 0.000

Sum of the work: 0.987 eV. Energy above the relaxed shape: 0.861 eV

# CC#C[C@@H]1C[C@@H]1/C=C\CC

24
positions, displacements, forces, work
C -2.289 -2.922 2.560 -0.103 -0.096 0.080 7.546 2.014 -2.659 0.592
C -1.861 -2.170 1.244 0.006 0.043 0.049 -1.271 -1.377 1.113 0.006
C -1.685 -1.785 0.106 -0.081 -0.083 -0.027 -0.057 2.166 -1.767 0.064
C -1.349 -1.040 -1.215 -0.065 0.050 -0.086 2.280 -2.985 4.755 0.353
C -0.197 -1.747 -1.874 -0.079 -0.148 0.061 1.389 2.626 -1.901 0.307
C 0.089 -0.230 -1.126 0.111 0.017 0.154 -10.692 -3.530 -12.990 1.624
C 0.800 -0.150 -0.136 -0.075 -0.077 -0.011 8.369 8.218 6.918 0.668
C 1.510 1.035 0.162 -0.102 0.027 0.007 -3.621 -3.820 -2.469 -0.124
C 1.527 2.238 -0.584 -0.151 -0.051 0.032 10.382 1.801 6.467 0.726
C 1.368 3.578 0.174 0.076 0.090 -0.074 -1.977 -3.153 3.972 0.364
H -2.991 -2.334 2.978 0.014 -0.035 0.012 -2.648 1.106 1.663 0.028
H -2.404 -3.930 2.264 0.076 -0.063 -0.090 -0.606 -0.926 0.433 0.013
H -1.197 -2.727 3.138 0.127 0.068 -0.007 -3.147 -1.082 -0.802 0.234
H -2.159 -0.619 -1.782 -0.022 0.119 -0.088 0.024 -0.034 -0.135 -0.004
H 0.619 -2.539 -1.566 0.161 -0.143 -0.075 -2.588 1.472 -0.347 0.301
H -0.344 -1.474 -2.964 -0.117 0.168 0.043 1.093 -1.113 1.042 0.135
H -0.077 0.559 -1.823 0.058 -0.042 0.115 0.587 0.477 -0.418 0.017
H 0.747 -0.853 0.506 -0.181 0.065 -0.046 0.317 -4.762 4.710 0.292
H 1.956 0.996 1.044 -0.270 0.023 -0.005 2.239 0.280 3.667 0.308
H 1.124 2.519 -1.324 0.089 0.272 0.170 -6.656 1.409 -10.656 1.010
H 2.662 2.492 -0.962 -0.035 0.061 0.023 -1.753 -1.379 0.489 0.006
H 2.101 3.498 1.024 0.158 -0.062 -0.095 -0.900 0.953 -0.613 0.072
H 1.260 4.527 -0.292 -0.114 0.108 0.019 0.603 0.338 -0.895 0.025
H 0.328 3.305 0.572 0.060 -0.086 -0.034 1.086 1.300 0.424 0.031

Sum of the work: 7.046 eV. Energy above the relaxed shape: 7.012 eV

# CP(C)/C=C/CCF

20
positions, displacements, forces, work
C 0.224 0.547 -2.694 0.000 0.000 0.000 -0.008 0.001 0.033 0.000
P -0.539 -0.766 -1.655 0.000 0.000 0.000 -0.017 -0.003 0.012 0.000
C 0.629 -2.131 -2.046 0.000 0.000 0.000 0.016 -0.020 0.005 0.000
C 0.131 -0.272 -0.042 0.000 0.000 0.000 0.090 0.007 0.097 0.000
C -0.645 -0.123 1.035 0.000 0.000 0.000 -0.247 0.239 0.162 0.000
C -0.156 0.302 2.385 0.000 0.000 0.000 0.185 -2.945 0.741 0.000
C -0.843 1.418 2.955 -0.112 -0.235 0.198 3.548 7.235 -5.405 1.584
F -0.357 1.983 4.051 0.000 0.000 0.000 0.010 -0.764 2.590 0.000
H -0.266 1.498 -2.495 0.000 0.000 0.000 0.003 0.007 0.005 0.000
H 1.292 0.648 -2.500 0.000 0.000 0.000 0.006 0.002 0.000 0.000
H 0.077 0.303 -3.745 0.000 0.000 0.000 -0.003 -0.013 -0.012 0.000
H 1.668 -1.831 -1.900 0.000 0.000 0.000 -0.009 -0.002 -0.005 0.000
H 0.492 -2.433 -3.084 0.000 0.000 0.000 0.001 0.003 0.007 0.000
H 0.413 -2.989 -1.411 0.000 0.000 0.000 0.001 0.011 -0.008 0.000
H 1.203 -0.098 0.048 0.000 0.000 0.000 -0.016 0.025 -0.006 0.000
H -1.712 -0.300 0.936 0.000 0.000 0.000 0.001 0.000 -0.001 0.000
H -0.469 -0.419 3.143 0.000 0.000 0.000 0.539 -1.401 -0.228 0.000
H 0.931 0.354 2.399 0.000 0.000 0.000 -0.130 0.354 0.136 0.000
H -0.362 2.434 2.094 0.000 0.000 0.000 -1.483 -2.274 1.382 0.000
H -1.822 1.640 2.721 0.000 0.000 0.000 -2.485 -0.462 0.498 0.000

Sum of the work: 1.584 eV. Energy above the relaxed shape: 2.034 eV